## Computed vibrations of CSc1cnc([C@@](O)(c2nnno2)C(C)(C)[C@@H](C)F)nn1, C11H15FN6O2S (isolated molecules, harmonic)

Vibrational wavenumbers, cm⁻¹: 28, 40, 54, 67, 85, 92, 108, 120, 140, 168, 186, 198, 201, 229, 238, 263, 281, 284, 308, 312, 344, 352, 356, 364, 388, 407, 418, 467, 483, 498, 530, 548, 581, 644, 653, 687, 721, 739, 774, 783, 802, 821, 900, 920, 948, 963, 969, 973, 984, 989, 996, 1026, 1048, 1065, 1070, 1079, 1098, 1114, 1125, 1155, 1208, 1219, 1236, 1284, 1297, 1320, 1340, 1361, 1366, 1394, 1408, 1410, 1423, 1431, 1434, 1458, 1465, 1479, 1489, 1499, 1505, 1514, 1521, 1529, 1541, 1582, 1604, 3058, 3059, 3065, 3066, 3075, 3135, 3137, 3142, 3149, 3154, 3167, 3169, 3169, 3173, 3642
Zero-point energy: 717 kJ/mol
Entropy at 298.15 K (vibrations below 60 cm^-1 counted as 60): 617.0 J/(mol K)
Rotational constants (GHz): 0.427, 0.218, 0.167